**Tautomeric equilibria, computed (isolated molecules, 298.15 K, ±0.4 to 1 kcal/mol)**

tautomer A,tautomer B,ΔH (A to B) (kcal/mol),ΔG (A to B) (kcal/mol)
CC(NC(=O)c1ccccc1)c1ccccc1,CC(N=C(O)c1ccccc1)c1ccccc1,12.2,12.5
NCCC(CBr)C(N)=O,N=C(O)C(CBr)CCN,10.4,11.0
NCCC(CBr)C(N)=O,NCCC(CBr)=C(N)O,15.0,15.3
CCC=C(c1ccc(N)cc1)C1CC1,CCCC(=C1CC1)c1ccc(N)cc1,7.9,7.8
CCC=C(c1ccc(N)cc1)C1CC1,CCCC(=C1C=CC(=N)C=C1)C1CC1,17.4,17.7
Nc1cc(C=O)cc(C(=O)Nc2cc3c(cn2)CCSC3)c1,Nc1cc(C=O)cc(C(=O)N=c2cc3c(c[nH]2)CCSC3)c1,6.3,6.7
Nc1cc(C=O)cc(C(=O)Nc2cc3c(cn2)CCSC3)c1,Nc1cc(C=O)cc(C(O)=Nc2cc3c(cn2)CCSC3)c1,4.6,5.1
NCC(=O)c1cccc(C(=O)O)c1,NC=C(O)c1cccc(C(=O)O)c1,6.2,6.8
NCC(=O)c1cccc(C(=O)O)c1,N=CC(O)c1cccc(C(=O)O)c1,8.4,9.3
Cc1cccc(NC(=O)NC23CCCC(Cl)C2CCN3CCl)c1,Cc1cccc(N=C(O)NC23CCCC(Cl)C2CCN3CCl)c1,17.5,17.3
Cc1cccc(NC(=O)NC23CCCC(Cl)C2CCN3CCl)c1,Cc1cccc(NC(O)=NC23CCCC(Cl)C2CCN3CCl)c1,19.6,20.1